**Reaction energies (calculated, isolated molecules, 298.15 K, machine-learned potential, ±3 kJ/mol)**

| reaction | ΔH (kJ/mol) | Gibbs energy of reaction (kJ/mol) |
| --- | --- | --- |
| COc1ccccc1C + ClCl → COc1c(C)cccc1Cl + Cl | -108 | -108 |
| COc1ccccc1C + ClCl → COc1ccccc1CCl + Cl | -113 | -111 |
| COc1ccccc1C + O[N+](=O)[O-] → COc1c(C)cccc1[N+](=O)[O-] + O | -99 | -95 |
| COc1ccccc1C + O[N+](=O)[O-] → COc1cccc([N+](=O)[O-])c1C + O | -115 | -110 |
| COc1ccccc1F + ClCl → COc1c(F)cccc1Cl + Cl | -107 | -107 |
| COc1ccccc1F + O[N+](=O)[O-] → COc1c(F)cccc1[N+](=O)[O-] + O | -99 | -95 |
| COc1ccccc1F + ClCl → Fc1ccccc1OCCl + Cl | -125 | -123 |
| COc1ccccc1F + O[N+](=O)[O-] → COc1cc([N+](=O)[O-])ccc1F + O | -128 | -122 |
| COc1ccccc1S + ClCl → Sc1ccccc1OCCl + Cl | -119 | -116 |
| COc1ccccc1S + ClCl → COc1c(S)cccc1Cl + Cl | -110 | -108 |
| COc1ccccc1S + O[N+](=O)[O-] → COc1c(S)cccc1[N+](=O)[O-] + O | -99 | -92 |
| COc1ccccc1S + ClCl → COc1cc(Cl)ccc1S + Cl | -122 | -120 |
| CSc1ccccc1C + ClCl → Cc1ccccc1SCCl + Cl | -116 | -112 |
| CSc1ccccc1C + ClCl → CSc1ccc(Cl)cc1C + Cl | -124 | -122 |
| CSc1ccccc1C + ClCl → CSc1ccccc1CCl + Cl | -117 | -112 |
| CSc1ccccc1C + O[N+](=O)[O-] → CSc1cccc([N+](=O)[O-])c1C + O | -116 | -107 |
| CSc1ccccc1N + OO → CS(=O)c1ccccc1N + O | -219 | -211 |
| CSc1ccccc1N + O[N+](=O)[O-] → CSc1cc([N+](=O)[O-])ccc1N + O | -134 | -128 |
| CSc1ccccc1N + ClCl → CSc1c(N)cccc1Cl + Cl | -117 | -116 |
| CSc1ccccc1N + ClCl → CSc1cccc(Cl)c1N + Cl | -127 | -125 |
| CSc1ccccc1S + O[N+](=O)[O-] → CSc1c(S)cccc1[N+](=O)[O-] + O | -106 | -100 |
| CSc1ccccc1S + ClCl → CSc1cc(Cl)ccc1S + Cl | -120 | -119 |
| CSc1ccccc1S + ClCl → CSc1cccc(Cl)c1S + Cl | -120 | -117 |
| CSc1ccccc1S + ClCl → Sc1ccccc1SCCl + Cl | -112 | -110 |